# Isomers (computed, isolated molecules, 298.15 K)

## C5H11N3Si (±0.8 kJ/mol)

isomer,enthalpy above the lowest of these (kJ/mol)
C[Si](C)(C)/C=C\N=[N+]=[N-],1.6
C[Si](C)(C)/C=C/N=[N+]=[N-],0.0

## C15H25FO2 (±1.2 kJ/mol)

isomer,enthalpy above the lowest of these (kJ/mol)
C[C@@H]1CCC[C@@H](OC(=O)[C@@H]2[C@H](C)CCC[C@H]2F)C1,16.2
C[C@@H]1CCC[C@@H](OC(=O)[C@@H]2[C@@H](C)CCC[C@@H]2F)C1,10.4
C[C@@H]1CCC[C@@H](OC(=O)[C@H]2[C@@H](C)CCC[C@@H]2F)C1,8.8
C[C@@H]1CCC[C@@H](OC(=O)[C@H]2[C@H](C)CCC[C@@H]2F)C1,0.0

## C7H13NO (±1.7 kJ/mol)

isomer,enthalpy above the lowest of these (kJ/mol)
C=C/C(CCOC)=N/C,169.4
C=CN1CC[C@@H](OC)C1,134.6
C1CC[C@@H]2NC[C@@H]2OC1,133.4
CC(=O)C/C=C/N(C)C,93.6
CC(=O)[C@@H](N)CC1CC1,90.5
C=C[C@@H]1OCCC[C@H]1N,85.2
C=C(C)C[C@@H](C=O)CN,82.6
CC(=O)C/N=C/C(C)C,50.1
C=C(C)CN(C=O)CC,36.6
CC(C)[C@@H](CO)CC#N,28.1
CC(C)(C)[C@@H]1CNC1=O,6.3
CC(C)[C@@H]1C(=O)N[C@H]1C,0.0

## C5H4BrNO2 (±0.8 kJ/mol)

isomer,enthalpy above the lowest of these (kJ/mol)
N#C/C=C\C(=O)OCBr,10.6
N#C/C=C/C(=O)OCBr,0.0

## C3H8O2Si (±0.7 kJ/mol)

isomer,enthalpy above the lowest of these (kJ/mol)
OCO/C=C\[SiH3],3.3
OCO/C=C/[SiH3],0.0

## C4H6F3NO (±1.7 kJ/mol)

isomer,enthalpy above the lowest of these (kJ/mol)
NC[C@@H]1O[C@H]1C(F)(F)F,174.3
C[C@@H]1N[C@@H]1OC(F)(F)F,159.2
OC/C=N/CC(F)(F)F,119.3
OC/N=C/CC(F)(F)F,109.8
O=CN(CF)CC(F)F,90.2
O=C(CF)NCC(F)F,62.8
CNC(=O)CC(F)(F)F,9.7
CC(=O)NCC(F)(F)F,0.0

## C10H18N2O2 (±1 kJ/mol)

isomer,enthalpy above the lowest of these (kJ/mol)
C=C[C@@H]1CC[C@](C(=O)O)(N(C)C)NC1,4.6
C=C[C@@H]1CC[C@@](C(=O)O)(N(C)C)NC1,0.0

## C6H8ClNO4 (±2 kJ/mol)

isomer,enthalpy above the lowest of these (kJ/mol)
O=C(O)ON[C@@]1(Cl)C[C@@H]2CO[C@@H]21,186.4
O=C(O)C/C=N\OC(=O)CCCl,0.0